# Computed vibrations of CN(c1cc(C(=O)OC2(NO)CCC2)ccn1)c1nncs1, C13H15N5O3S (gas phase, harmonic)

Harmonic vibrations (cm^-1): 16, 19, 41, 55, 60, 70, 120, 128, 141, 155, 181, 188, 198, 229, 231, 275, 319, 320, 333, 376, 385, 408, 426, 457, 480, 540, 560, 561, 575, 619, 623, 632, 644, 700, 719, 750, 760, 771, 774, 785, 797, 812, 857, 863, 872, 905, 907, 915, 939, 951, 976, 989, 1008, 1054, 1078, 1078, 1094, 1112, 1138, 1146, 1156, 1173, 1181, 1209, 1228, 1257, 1260, 1279, 1285, 1288, 1304, 1332, 1341, 1358, 1383, 1432, 1457, 1469, 1470, 1483, 1485, 1491, 1508, 1514, 1519, 1523, 1539, 1616, 1654, 1748, 3045, 3084, 3091, 3098, 3114, 3146, 3160, 3173, 3180, 3195, 3232, 3238, 3245, 3495, 3613
Zero-point energy: 178.9 kcal/mol
Entropy at 298.15 K (vibrations below 60 cm^-1 counted as 60): 610.0 J/(mol K)
Rotational constants (GHz): 0.883, 0.097, 0.091